**Bond lengths and angles, computed (gas phase, atoms numbered as in the SMILES, hydrogens last)**

O=C(Oc1nncs1)c1onnc1/N=N/c1nnsn1:

bond: length (Å)
O1=C2: 1.196
C2-O3: 1.349
O3-C4: 1.365
C4:N5: 1.292
N5:N6: 1.369
N6:C7: 1.298
C7:S8: 1.721
C2-C9: 1.479
C9:O10: 1.322
O10:N11: 1.458
N11:N12: 1.243
N12:C13: 1.382
C13-N14: 1.391
N14=N15: 1.254
N15-C16: 1.411
C16:N17: 1.367
N17:N18: 1.291
N18:S19: 1.662
S19:N20: 1.608
S8:C4: 1.725
C13:C9: 1.365
N20:C16: 1.319

angle: value (degrees)
O1-C2-O3: 126.0
O1-C2-C9: 124.1
O3-C2-C9: 109.9
C2-O3-C4: 119.8
O3-C4-N5: 117.5
O3-C4-S8: 126.5
N5-C4-S8: 116.0
C4-N5-N6: 111.3
N5-N6-C7: 112.1
N6-C7-S8: 115.4
C7-S8-C4: 85.0
C2-C9-O10: 120.4
C2-C9-C13: 130.4
O10-C9-C13: 109.1

O=C(Oc1nnn[nH]1)[C@@H]1CCCNC1:

bond: length (Å)
O1=C2: 1.202
C2-O3: 1.372
O3-C4: 1.348
C4:N5: 1.305
N5:N6: 1.361
N6:N7: 1.288
N7:N8: 1.348
C2-C9: 1.503
C9-C10: 1.538
C10-C11: 1.525
C11-C12: 1.527
C12-N13: 1.458
N13-C14: 1.453
N8:C4: 1.338
C14-C9: 1.532

angle: value (degrees)
O1-C2-O3: 122.6
O1-C2-C9: 127.4
O3-C2-C9: 110.0
C2-O3-C4: 120.4
O3-C4-N5: 122.0
O3-C4-N8: 128.0
N5-C4-N8: 110.0
C4-N5-N6: 104.7
N5-N6-N7: 111.5
N6-N7-N8: 106.3
N7-N8-C4: 107.5
C2-C9-C10: 110.8
C2-C9-C14: 110.7
C10-C9-C14: 110.3

O=C(Oc1nnnn1CCCc1nnsn1)[C@@H]1CC[C@@H]2CC[C@H]2C1:

bond: length (Å)
O1=C2: 1.195
C2-O3: 1.390
O3-C4: 1.349
C4:N5: 1.306
N5:N6: 1.357
N6:N7: 1.294
N7:N8: 1.345
N8-C9: 1.452
C9-C10: 1.521
C10-C11: 1.532
C11-C12: 1.494
C12:N13: 1.369
N13:N14: 1.294
N14:S15: 1.651
S15:N16: 1.618
C2-C17: 1.508
C17-C18: 1.542
C18-C19: 1.541
C19-C20: 1.509
C20-C21: 1.543
C21-C22: 1.559
C22-C23: 1.542
C23-C24: 1.509
N8:C4: 1.336
N16:C12: 1.320
C24-C17: 1.549
C23-C20: 1.526

angle: value (degrees)
O1-C2-O3: 121.3
O1-C2-C17: 128.0
O3-C2-C17: 110.6
C2-O3-C4: 115.5
O3-C4-N5: 125.3
O3-C4-N8: 124.2
N5-C4-N8: 110.4
C4-N5-N6: 104.7
N5-N6-N7: 111.2
N6-N7-N8: 106.6
N7-N8-C9: 122.3
N7-N8-C4: 107.1
C9-N8-C4: 130.5
N8-C9-C10: 112.4

O=C(Oc1nnnn1CCCc1nnsn1)[C@@H]1CC[C@H]2CC[C@H]2C1:

bond: length (Å)
O1=C2: 1.193
C2-O3: 1.393
O3-C4: 1.351
C4:N5: 1.306
N5:N6: 1.358
N6:N7: 1.293
N7:N8: 1.347
N8-C9: 1.451
C9-C10: 1.523
C10-C11: 1.523
C11-C12: 1.494
C12:N13: 1.375
N13:N14: 1.292
N14:S15: 1.656
S15:N16: 1.619
C2-C17: 1.496
C17-C18: 1.523
C18-C19: 1.524
C19-C20: 1.529
C20-C21: 1.547
C21-C22: 1.548
C22-C23: 1.546
C23-C24: 1.517
N8:C4: 1.338
N16:C12: 1.319
C24-C17: 1.537
C23-C20: 1.551

angle: value (degrees)
O1-C2-O3: 121.8
O1-C2-C17: 128.7
O3-C2-C17: 109.5
C2-O3-C4: 116.3
O3-C4-N5: 125.6
O3-C4-N8: 123.8
N5-C4-N8: 110.4
C4-N5-N6: 104.6
N5-N6-N7: 111.2
N6-N7-N8: 106.7
N7-N8-C9: 122.1
N7-N8-C4: 107.0
C9-N8-C4: 131.0
N8-C9-C10: 112.2

O=C(Oc1nnno1)[C@@H]1CCCCO1:

bond: length (Å)
O1=C2: 1.183
C2-O3: 1.408
O3-C4: 1.321
C4:N5: 1.299
N5:N6: 1.370
N6:N7: 1.250
N7:O8: 1.432
C2-C9: 1.514
C9-C10: 1.517
C10-C11: 1.526
C11-C12: 1.526
C12-C13: 1.517
C13-O14: 1.427
O8:C4: 1.314
O14-C9: 1.413

angle: value (degrees)
O1-C2-O3: 117.6
O1-C2-C9: 126.5
O3-C2-C9: 115.8
C2-O3-C4: 119.8
O3-C4-N5: 128.2
O3-C4-O8: 117.1
N5-C4-O8: 114.5
C4-N5-N6: 103.0
N5-N6-N7: 112.7
N6-N7-O8: 106.9
N7-O8-C4: 102.9
C2-C9-C10: 111.9
C2-C9-O14: 106.8
C10-C9-O14: 111.9

O=C(Oc1nnns1)c1cc2cnccc2nn1:

bond: length (Å)
O1=C2: 1.202
C2-O3: 1.356
O3-C4: 1.351
C4:N5: 1.301
N5:N6: 1.355
N6:N7: 1.279
N7:S8: 1.676
C2-C9: 1.484
C9:C10: 1.373
C10:C11: 1.400
C11:C12: 1.421
C12:N13: 1.308
N13:C14: 1.366
C14:C15: 1.369
C15:C16: 1.410
C16:N17: 1.369
N17:N18: 1.294
S8:C4: 1.705
N18:C9: 1.363
C16:C11: 1.406

angle: value (degrees)
O1-C2-O3: 123.5
O1-C2-C9: 124.0
O3-C2-C9: 112.5
C2-O3-C4: 118.1
O3-C4-N5: 118.3
O3-C4-S8: 128.6
N5-C4-S8: 113.1
C4-N5-N6: 110.3
N5-N6-N7: 116.0
N6-N7-S8: 111.8
N7-S8-C4: 88.9
C2-C9-C10: 118.5
C2-C9-N18: 117.3
C10-C9-N18: 124.2